Reaction enthalpies from bond strengths (computed, isolated molecules, 298.15 K, bond dissociation enthalpies in kJ/mol, machine-learned potential, ±2 kJ/mol)

C[Si](C)(C)CCOC=O + S → O=COCS + C[Si](C)(C)C; broken C-C in C[Si](C)(C)CCOC=O 367.2, S-H in S 380.5; formed C-S in O=COCS 310.9, C-H in C[Si](C)(C)C 424.1; ΔH 747.7 - 735.0 = 12.7 kJ/mol

O=COCCC(F)(F)F + S → O=COCCS + FC(F)F; broken C-C in O=COCCC(F)(F)F 420.4, S-H in S 380.5; formed C-S in O=COCCS 315.8, C-H in FC(F)F 446.1; ΔH 800.9 - 761.9 = 39.0 kJ/mol

O=COCCC1CCC1 + Br → O=COCCBr + C1CCC1; broken C-C in O=COCCC1CCC1 382.9, Br-H in Br 364.7; formed C-Br in O=COCCBr 295.9, C-H in C1CCC1 417.6; ΔH 747.6 - 713.5 = 34.1 kJ/mol

O=COCCCF + O → O=COCCCO + F; broken C-F in O=COCCCF 474.1, O-H in O 496.4; formed C-O in O=COCCCO 406.1, F-H in F 570.3; ΔH 970.5 - 976.4 = -5.9 kJ/mol

O=COCCOc1ccccc1 + Br → Brc1ccccc1 + O=COCCO; broken C-O in O=COCCOc1ccccc1 426.9, Br-H in Br 364.7; formed C-Br in Brc1ccccc1 343.3, O-H in O=COCCO 446.6; ΔH 791.6 - 789.9 = 1.7 kJ/mol

O=COCCS + O → OCCS + O=CO; broken C-O in O=COCCS 380.8, O-H in O 496.4; formed C-O in OCCS 396.9, O-H in O=CO 468.6; ΔH 877.2 - 865.5 = 11.7 kJ/mol

O=COCC[N+](=O)[O-] + ClCl → O=COCCl + O=[N+]([O-])CCl; broken C-C in O=COCC[N+](=O)[O-] 372.2, Cl-Cl in ClCl 242.0; formed C-Cl in O=COCCl 336.9, C-Cl in O=[N+]([O-])CCl 322.9; ΔH 614.2 - 659.8 = -45.6 kJ/mol